# Calculated isomers (isolated molecules, 298.15 K)

## C9H14O (±0.8 kJ/mol)

{"isomer": "C=CC/C=C\\OCCC=C", "delta_h_relative_to_the_lowest_isomer_listed_kj_per_mol": 5.2}
{"isomer": "C=CC/C=C/OCCC=C", "delta_h_relative_to_the_lowest_isomer_listed_kj_per_mol": 0.0}

## C7H8N6O5 (±3 kJ/mol)

{"isomer": "COC(=O)n1nc([C@H](OC)c2nnno2)nc1O", "delta_h_relative_to_the_lowest_isomer_listed_kj_per_mol": 0.0}
{"isomer": "COC(=O)[C@H](Nc1nn(C#N)nc1[N+](=O)[O-])OC", "delta_h_relative_to_the_lowest_isomer_listed_kj_per_mol": 256.4}